Conformers (computed, isolated molecules, atoms numbered as in the SMILES, hydrogens last, ±0.4 kJ/mol):

C=C(/C=C\C(C)(C)C)c1ccc(C(F)(F)F)cc1

conformer	shape	ΔE (kJ/mol)
1	C1-C2-C3-C4 69°; C3-C4-C5-C6 130°; C1-C2-C9-C10 -153°; C11-C12-C13-F14 -37°	0.00
2	C1-C2-C3-C4 113°; C3-C4-C5-C6 -15°; C1-C2-C9-C10 154°; C11-C12-C13-F14 143°	1.08
3	C1-C2-C3-C4 114°; C3-C4-C5-C6 -14°; C1-C2-C9-C10 -27°; C11-C12-C13-F14 -105°	1.15
4	C1-C2-C3-C4 -118°; C3-C4-C5-C6 135°; C1-C2-C9-C10 29°; C11-C12-C13-F14 -55°	1.17
5	C1-C2-C3-C4 -84°; C3-C4-C5-C6 -34°; C1-C2-C9-C10 25°; C11-C12-C13-F14 62°	1.97

COc1cccc(/C=C/CBr)c1

conformer	shape	ΔE (kJ/mol)
1	C1-O2-C3-C4 -179°; C6-C7-C8-C9 -170°; C8-C9-C10-Br11 114°	0.00
2	C1-O2-C3-C4 0°; C6-C7-C8-C9 -7°; C8-C9-C10-Br11 -114°	0.71
3	C1-O2-C3-C4 1°; C6-C7-C8-C9 -10°; C8-C9-C10-Br11 112°	0.98
4	C1-O2-C3-C4 -1°; C6-C7-C8-C9 168°; C8-C9-C10-Br11 -114°	1.26
5	C1-O2-C3-C4 -1°; C6-C7-C8-C9 176°; C8-C9-C10-Br11 114°	1.28

COc1cccc(/C=C\CBr)c1

conformer	shape	ΔE (kJ/mol)
1	C1-O2-C3-C4 179°; C6-C7-C8-C9 142°; C8-C9-C10-Br11 104°	0.00
2	C1-O2-C3-C4 -180°; C6-C7-C8-C9 41°; C8-C9-C10-Br11 -106°	3.82
3	C1-O2-C3-C4 0°; C6-C7-C8-C9 -40°; C8-C9-C10-Br11 106°	3.92
4	C1-O2-C3-C4 0°; C6-C7-C8-C9 141°; C8-C9-C10-Br11 105°	4.35
5	C1-O2-C3-C4 179°; C6-C7-C8-C9 -136°; C8-C9-C10-Br11 123°	8.72

O=Cc1n[nH]c(CCO)n1

conformer	shape	ΔE (kJ/mol)
1	O1-C2-C3-N4 -180°; N5-C6-C7-C8 45°; C6-C7-C8-O9 -64°; C7-C8-O9-H17 -180°; hydrogen bond N5-H···O9 2.21 Å	0.00
2	O1-C2-C3-N4 180°; N5-C6-C7-C8 156°; C6-C7-C8-O9 66°; C7-C8-O9-H17 -64°; hydrogen bond O9-H···N10 2.11 Å	0.46
3	O1-C2-C3-N4 1°; N5-C6-C7-C8 -151°; C6-C7-C8-O9 -66°; C7-C8-O9-H17 60°; hydrogen bond O9-H···N10 2.10 Å	4.71
4	O1-C2-C3-N4 1°; N5-C6-C7-C8 37°; C6-C7-C8-O9 -62°; C7-C8-O9-H17 -78°; hydrogen bond N5-H···O9 2.19 Å	4.95
5	O1-C2-C3-N4 180°; N5-C6-C7-C8 179°; C6-C7-C8-O9 -180°; C7-C8-O9-H17 -179°	13.40

C[S@@](=O)[C@@](O)(C#N)CC1CC1

conformer	shape	ΔE (kJ/mol)
1	C1-S2-C4-O5 -67°; S2-C4-O5-H15 -37°; S2-C4-C8-C9 -65°; C4-C8-C9-C10 92°; hydrogen bond O5-H···O3 1.98 Å	0.00
2	C1-S2-C4-O5 -72°; S2-C4-O5-H15 -33°; S2-C4-C8-C9 175°; C4-C8-C9-C10 88°; hydrogen bond O5-H···O3 1.93 Å	0.06
3	C1-S2-C4-O5 -71°; S2-C4-O5-H15 -35°; S2-C4-C8-C9 -67°; C4-C8-C9-C10 -154°; hydrogen bond O5-H···O3 1.93 Å	0.76
4	C1-S2-C4-O5 -71°; S2-C4-O5-H15 -34°; S2-C4-C8-C9 -180°; C4-C8-C9-C10 -152°; hydrogen bond O5-H···O3 1.93 Å	2.99
5	C1-S2-C4-O5 -144°; S2-C4-O5-H15 35°; S2-C4-C8-C9 -67°; C4-C8-C9-C10 90°; hydrogen bond O5-H···O3 1.95 Å	5.33

C[S@@](=O)[C@](O)(C#N)CC1CC1

conformer	shape	ΔE (kJ/mol)
1	C1-S2-C4-O5 -72°; S2-C4-O5-H15 -36°; S2-C4-C8-C9 56°; C4-C8-C9-C10 86°; hydrogen bond O5-H···O3 1.98 Å	0.00
2	C1-S2-C4-O5 -72°; S2-C4-O5-H15 -36°; S2-C4-C8-C9 173°; C4-C8-C9-C10 -159°; hydrogen bond O5-H···O3 1.99 Å	0.80
3	C1-S2-C4-O5 -67°; S2-C4-O5-H15 -39°; S2-C4-C8-C9 65°; C4-C8-C9-C10 -163°; hydrogen bond O5-H···O3 2.01 Å	2.79
4	C1-S2-C4-O5 65°; S2-C4-O5-H15 150°; S2-C4-C8-C9 -173°; C4-C8-C9-C10 87°	5.91
5	C1-S2-C4-O5 -167°; S2-C4-O5-H15 47°; S2-C4-C8-C9 -170°; C4-C8-C9-C10 -156°; hydrogen bond O5-H···O3 2.20 Å	6.58